Tautomers (computed, isolated molecules, 298.15 K, ±1.5 kJ/mol)

tautomer A: tautomer B; ΔH (A to B) (kJ/mol); ΔG (A to B) (kJ/mol)
- Nc1ccncc1S: N=c1cc[nH]cc1S; 58.4; 59.1
- Nc1ccncc1S: N=C1CC=NCC1=S; 144.7; 143.7
- Nc1ccncc1S: NC1=CC=NCC1=S; 97.6; 96.1
- Nc1ccncc1S: N=C1C=CNCC1=S; 131.6; 131.3
- COC1CCCC(C=O)N1: COC1CCCC(=CO)N1; 22.8; 19.1